Bonds broken and formed (computed, gas phase, 298.15 K, bond dissociation enthalpies in kJ/mol, machine-learned potential, ±2 kJ/mol):

N#CCCC(C#N)N=O + OO → N#CO + N#CC(CCO)N=O; broken C-C in N#CCCC(C#N)N=O 500, O-O in OO 210; formed C-O in N#CO 492, C-O in N#CC(CCO)N=O 399; ΔH 710 - 891 = -181 kJ/mol